**Heats of reaction, calculated (isolated molecules, 298.15 K, ±3 kJ/mol)**

reaction: reaction enthalpy (kJ/mol)
C=CCOCC(F)(F)F + hydrogen chloride (Cl) = FC(F)(F)COCCCCl: -68.4
CC(=O)C1CCN(O)C1 + water (O) = CC(O)(O)C1CCN(O)C1: -26.5
CN(C)CN=CCC(=O)O + hydrogen ([H][H]) = CN(C)CNCCC(=O)O: -92.6
NCCC(CC=O)B(O)O + methane (C) = CC(CC=O)B(O)O + ethylamine (CCN): 12.0
CP(C)C1SCC1N + chlorine (ClCl) = CP(C)C1(Cl)SCC1N + hydrogen chloride (Cl): -131.7